Computed reaction enthalpies from bond strengths (gas phase, 298.15 K, bond dissociation enthalpies in kJ/mol, ±1.8 kJ/mol):

N#CCC=C=O + Cl → N#CCCl + C=C=O: ΔH 36.9 kJ/mol
  broken: C-C in N#CCC=C=O 346.4, Cl-H in Cl 431.1
  formed: C-Cl in N#CCCl 297.3, C-H in C=C=O 443.3